# Electron affinities of radicals, calculated (gas phase, 298.15 K, from a machine-learned potential, ±1.9 kJ/mol)

radical: anion | electron affinity (kJ/mol)
- CSC1CCCC([S])C1: CSC1CCCC([S-])C1 | 210
- N#C[CH]NC(=O)OCN: N#C[CH-]NC(=O)OCN | 155
- N#CC[N]C(=O)OCN: N#CC[N-]C(=O)OCN | 328
- [C]#Cc1ncc(S)cn1: [C-]#Cc1ncc(S)cn1 | 352
- C#Cc1ncc([S])cn1: C#Cc1ncc([S-])cn1 | 296
- [O]C(=O)CN=CCO: O=C([O-])CN=CCO | 378
- O=C(O)[CH]N=CCO: O=C(O)[CH-]N=CCO | 224
- [O]CC=NCC(=O)O: O=C(O)CN=CC[O-] | 262
- [NH]c1coc(CO)n1: [NH-]c1coc(CO)n1 | 150
- Nc1coc(C[O])n1: Nc1coc(C[O-])n1 | 213
- C[N]C1(C=O)CCSC1: C[N-]C1(C=O)CCSC1 | 175
- [S]c1ncno1: [S-]c1ncno1 | 328
- O=C1C[C]1F: O=C1C[C-]1F | 202
- [CH2]C(=O)C=CC(=C)C: C=C(C)C=CC([CH2-])=O | 204